Enthalpies of isomers, computed (isolated molecules, 298.15 K)

C17H26O6 (±0.014 eV):

isomer: ΔH relative to the lowest isomer listed (eV)
COC(=O)[C@@]1(CO)C[C@@H]2CCC[C@@H](O)[C@@H]2[C@@H]1OC(=O)C1CCC1: 0.207
COC(=O)[C@@]1(CO)C[C@@H]2CCC[C@@H](O)[C@@H]2[C@H]1OC(=O)C1CCC1: 0.139
COC(=O)[C@@]1(CO)C[C@H]2CCC[C@@H](O)[C@H]2[C@@H]1OC(=O)C1CCC1: 0.068
COC(=O)[C@@]1(CO)C[C@H]2CCC[C@@H](O)[C@@H]2[C@@H]1OC(=O)C1CCC1: 0.000

C17H19NO2 (±0.013 eV):

CO[C@@H]1CC[C@@H](C(=O)Cc2cc3ccccc3cn2)C1: 0.020
CO[C@@H]1CC[C@H](C(=O)Cc2cc3ccccc3cn2)C1: 0.000

C7H11NO2 (±0.009 eV):

C=C(C)/C=N\C(=O)COC: 0.132
C=C(C)/C=N/C(=O)COC: 0.000

C4H6O4S (±0.018 eV):

CS(=O)(=O)C(=O)[C@@H]1CO1: 2.822
C[S@@](=O)C(=O)CC(=O)O: 1.050
O=C(O)CC(=O)OCS: 0.000